**Deprotonation enthalpies, computed (isolated molecules, 298.15 K, ±2 kJ/mol)**

COC(C)(C)CNC(C)=O

ion formed	atom	deprotonation enthalpy (kJ/mol)
COC(C)(C)C[N-]C(C)=O	N	1499
[CH2-]C(=O)NCC(C)(C)OC	C	1575

CC(=O)NCNC(=O)Cc1ccc(C#N)cc1

ion formed	atom	deprotonation enthalpy (kJ/mol)
CC(=O)NCNC(=O)[CH-]c1ccc(C#N)cc1	C	1412
CC(=O)NC[N-]C(=O)Cc1ccc(C#N)cc1	N	1426
CC(=O)[N-]CNC(=O)Cc1ccc(C#N)cc1	N	1441
[CH2-]C(=O)NCNC(=O)Cc1ccc(C#N)cc1	C	1501

NCc1cccc(OCS)c1

ion formed	atom	deprotonation enthalpy (kJ/mol)
NCc1cccc(OC[S-])c1	S	1422
[NH-]Cc1cccc(OCS)c1	N	1603

Cc1ccc(CC(=O)OC(C)C)cc1

ion formed	atom	deprotonation enthalpy (kJ/mol)
Cc1ccc([CH-]C(=O)OC(C)C)cc1	C	1481